Bond lengths and angles (computed, gas phase, atoms numbered as in the SMILES, hydrogens last)

C=C(C)[C@](O)(COC(F)(F)F)OC

bond	length (Å)
C1=C2	1.332
C2-C3	1.501
C2-C4	1.517
C4-O5	1.398
C4-C6	1.524
C6-O7	1.436
O7-C8	1.337
C8-F9	1.336
C8-F10	1.338
C8-F11	1.320
C4-O12	1.409
O12-C13	1.420
C1-H14	1.078
C1-H15	1.081
C3-H16	1.091
C3-H17	1.087
C3-H18	1.089
O5-H19	0.963
C6-H20	1.088
C6-H21	1.087
C13-H22	1.092
C13-H23	1.085
C13-H24	1.089

angle	value (degrees)
C1-C2-C3	122.8
C1-C2-C4	121.3
C3-C2-C4	115.9
C2-C4-O5	109.1
C2-C4-C6	109.7
C2-C4-O12	111.3
O5-C4-C6	110.1
O5-C4-O12	111.6
C6-C4-O12	104.9
C4-C6-O7	106.4
C6-O7-C8	115.3
O7-C8-F9	112.5
O7-C8-F10	112.5
O7-C8-F11	108.3

C=C(C)[C@](O)(Cc1ccc(F)cc1)OC

bond	length (Å)
C1=C2	1.333
C2-C3	1.501
C2-C4	1.517
C4-O5	1.401
C4-C6	1.538
C6-C7	1.503
C7:C8	1.395
C8:C9	1.392
C9:C10	1.381
C10-F11	1.344
C10:C12	1.384
C12:C13	1.389
C4-O14	1.416
O14-C15	1.419
C13:C7	1.398
C1-H16	1.082
C1-H17	1.078
C3-H18	1.091
C3-H19	1.088
C3-H20	1.090
O5-H21	0.963
C6-H22	1.090
C6-H23	1.089
C8-H24	1.082
C9-H25	1.080
C12-H26	1.080
C13-H27	1.080
C15-H28	1.092
C15-H29	1.086
C15-H30	1.089

angle	value (degrees)
C1-C2-C3	122.5
C1-C2-C4	121.7
C3-C2-C4	115.8
C2-C4-O5	108.3
C2-C4-C6	110.9
C2-C4-O14	110.7
O5-C4-C6	110.9
O5-C4-O14	110.9
C6-C4-O14	105.1
C4-C6-C7	112.6
C6-C7-C8	120.3
C6-C7-C13	121.2
C8-C7-C13	118.5
C7-C8-C9	121.4

C=C(C)C[C@](O)(C#N)OC

bond	length (Å)
C1=C2	1.338
C2-C3	1.500
C2-C4	1.506
C4-C5	1.533
C5-O6	1.399
C5-C7	1.501
C7#N8	1.156
C5-O9	1.384
O9-C10	1.426
C1-H11	1.081
C1-H12	1.082
C3-H13	1.091
C3-H14	1.090
C3-H15	1.088
C4-H16	1.089
C4-H17	1.089
O6-H18	0.965
C10-H19	1.091
C10-H20	1.087
C10-H21	1.084

angle	value (degrees)
C1-C2-C3	122.2
C1-C2-C4	120.0
C3-C2-C4	117.8
C2-C4-C5	113.6
C4-C5-O6	112.1
C4-C5-C7	110.8
C4-C5-O9	106.2
O6-C5-C7	108.6
O6-C5-O9	109.6
C7-C5-O9	109.4
C5-C7-N8	179.1
C5-O9-C10	114.5

C=C(C)C[C@](O)(OC)OC(F)(F)F

bond	length (Å)
C1=C2	1.338
C2-C3	1.498
C2-C4	1.506
C4-C5	1.527
C5-O6	1.381
C5-O7	1.374
O7-C8	1.428
C5-O9	1.442
O9-C10	1.344
C10-F11	1.328
C10-F12	1.336
C10-F13	1.330
C1-H14	1.081
C1-H15	1.083
C3-H16	1.088
C3-H17	1.091
C3-H18	1.089
C4-H19	1.087
C4-H20	1.089
O6-H21	0.966
C8-H22	1.084
C8-H23	1.088
C8-H24	1.088

angle	value (degrees)
C1-C2-C3	122.4
C1-C2-C4	120.0
C3-C2-C4	117.6
C2-C4-C5	112.0
C4-C5-O6	113.2
C4-C5-O7	107.8
C4-C5-O9	109.3
O6-C5-O7	113.1
O6-C5-O9	107.7
O7-C5-O9	105.5
C5-O7-C8	115.0
C5-O9-C10	121.1
O9-C10-F11	107.1
O9-C10-F12	113.5